# Bond strengths (computed, gas phase, 298.15 K, machine-learned potential, ±2 kJ/mol)

## C#CC(C(=O)O)C(=O)O

bond: radicals formed; bond dissociation enthalpy (kJ/mol)
- C-C: [C]#C + O=C(O)[CH]C(=O)O; 463.4
- C-C: C#C[CH]C(=O)O + O=[C]O; 295.9
- C-O: C#CC([C]=O)C(=O)O + [OH]; 454.4
- C-H: [C]#CC(C(=O)O)C(=O)O + [H]; 561.1
- C-H: C#C[C](C(=O)O)C(=O)O + [H]; 333.9
- O-H: C#CC(C([O])=O)C(=O)O + [H]; 462.2

## c1csc(C2CS2)c1

- C-C: [c]1cccs1 + [CH]1CS1; 459.0
- C-H: [c]1csc(C2CS2)c1 + [H]; 482.6
- C-H: [c]1ccc(C2CS2)s1 + [H]; 491.5
- C-H: c1csc([C]2CS2)c1 + [H]; 379.6
- C-H: [CH]1SC1c1cccs1 + [H]; 418.0
- C-H: [c]1ccsc1C1CS1 + [H]; 484.3

## COC(=O)c1nncs1

- C-O: [CH3] + [O]C(=O)c1nncs1; 378.0
- C-O: C[O] + O=[C]c1nncs1; 420.2
- C-C: CO[C]=O + [c]1nncs1; 438.1
- C-H: [CH2]OC(=O)c1nncs1 + [H]; 417.3
- C-H: COC(=O)c1nn[c]s1 + [H]; 477.8

## CCCc1ccns1

- C-C: [CH3] + [CH2]Cc1ccns1; 377.4
- C-C: [CH2]C + [CH2]c1ccns1; 319.1
- C-C: [CH2]CC + [c]1ccns1; 450.8
- C-H: [CH2]CCc1ccns1 + [H]; 425.3
- C-H: C[CH]Cc1ccns1 + [H]; 415.0
- C-H: CC[CH]c1ccns1 + [H]; 363.7
- C-H: CCCc1[c]cns1 + [H]; 486.2
- C-H: CCCc1c[c]ns1 + [H]; 461.6